A distorted molecule, calculated positions (Å) and forces (eV/Å, ±0.009). Atoms in the order of the SMILES, hydrogens last

O=C1N[C@H](CCl)[C@@H]1c1ccco1

Energy above the relaxed shape: 0.989 eV

atom x y z Fx Fy Fz
O1 -0.992 -1.914 2.064 -4.593 -4.516 1.693
C2 -0.262 -1.094 1.771 4.531 3.349 -1.985
N3 0.259 -0.022 2.405 1.268 0.626 -1.148
C4 1.164 0.425 1.343 -5.107 0.778 -2.315
C5 0.684 1.811 0.658 0.796 -2.643 1.367
Cl6 0.905 3.067 1.842 0.150 0.843 0.449
C7 0.641 -0.857 0.529 1.402 -0.572 0.709
C8 -0.147 -0.689 -0.707 2.007 0.615 -0.250
C9 -1.443 -0.841 -1.033 0.746 0.162 -1.704
C10 -1.526 -0.549 -2.464 2.351 0.356 1.246
C11 -0.237 -0.196 -2.832 -3.163 -1.298 3.131
O12 0.622 -0.257 -1.797 -0.978 -0.520 0.863
H13 0.055 0.453 3.225 -0.601 0.686 1.776
H14 2.148 0.422 1.599 2.774 0.156 0.593
H15 -0.359 1.783 0.385 -0.206 -0.221 -0.037
H16 1.296 1.957 -0.198 0.468 0.473 -0.676
H17 1.510 -1.616 0.473 -1.568 0.948 -0.209
H18 -2.153 -1.238 -0.371 -0.933 -0.240 0.539
H19 -2.366 -0.595 -3.090 -0.840 -0.028 -0.611
H20 0.153 0.050 -3.711 1.497 1.048 -3.433